Calculated reaction energies (gas phase, 298.15 K, machine-learned potential, ±3 kJ/mol)

{"reaction": "COc1ccc(C(N)=O)s1 = COc1ccc(C#N)s1 + O", "type": "reverse of the addition of water to the C≡N bond", "delta_h_kj_per_mol": 80}
{"reaction": "COc1cc([N+](=O)[O-])c(C#N)s1 + O = COc1ccc(C#N)s1 + O[N+](=O)[O-]", "type": "reverse of the nitration of the aromatic ring with nitric acid", "delta_h_kj_per_mol": 101}
{"reaction": "C#N + COc1ccc(C)s1 = COc1ccc(C#N)s1 + C", "type": "reverse of the exchange of groups with methane", "delta_h_kj_per_mol": -36}
{"reaction": "COc1cc(Cl)c(C#N)s1 + Cl = COc1ccc(C#N)s1 + ClCl", "type": "reverse of the chlorination of the aromatic ring", "delta_h_kj_per_mol": 112}
{"reaction": "COc1sc(C(=O)O)cc1[N+](=O)[O-] + O = COc1ccc(C(=O)O)s1 + O[N+](=O)[O-]", "type": "reverse of the nitration of the aromatic ring with nitric acid", "delta_h_kj_per_mol": 107}
{"reaction": "COC(=O)c1ccc(OC)s1 + O = COc1ccc(C(=O)O)s1 + CO", "type": "reverse of the esterification with methanol", "delta_h_kj_per_mol": 21}
{"reaction": "COc1cc(Cl)c(C(=O)O)s1 + Cl = COc1ccc(C(=O)O)s1 + ClCl", "type": "reverse of the chlorination of the aromatic ring", "delta_h_kj_per_mol": 106}
{"reaction": "COc1ccc(C)s1 + O=CO = COc1ccc(C(=O)O)s1 + C", "type": "reverse of the exchange of groups with methane", "delta_h_kj_per_mol": -46}
{"reaction": "COc1cc([N+](=O)[O-])c(C(C)C)s1 + O = COc1ccc(C(C)C)s1 + O[N+](=O)[O-]", "type": "reverse of the nitration of the aromatic ring with nitric acid", "delta_h_kj_per_mol": 126}
{"reaction": "COc1ccc(C(C)(C)Cl)s1 + Cl = COc1ccc(C(C)C)s1 + ClCl", "type": "reverse of the chlorination of a saturated carbon", "delta_h_kj_per_mol": 132}
{"reaction": "COc1sc(C(C)C)cc1[N+](=O)[O-] + O = COc1ccc(C(C)C)s1 + O[N+](=O)[O-]", "type": "reverse of the nitration of the aromatic ring with nitric acid", "delta_h_kj_per_mol": 114}
{"reaction": "COc1sc(C(C)C)cc1Cl + Cl = COc1ccc(C(C)C)s1 + ClCl", "type": "reverse of the chlorination of the aromatic ring", "delta_h_kj_per_mol": 110}
{"reaction": "NC(=O)c1ccc(OCCl)s1 + Cl = COc1ccc(C(N)=O)s1 + ClCl", "type": "reverse of the chlorination of a saturated carbon", "delta_h_kj_per_mol": 122}
{"reaction": "COc1sc(C(N)=O)cc1[N+](=O)[O-] + O = COc1ccc(C(N)=O)s1 + O[N+](=O)[O-]", "type": "reverse of the nitration of the aromatic ring with nitric acid", "delta_h_kj_per_mol": 112}
{"reaction": "COc1ccc(C(=O)O)s1 + N = COc1ccc(C(N)=O)s1 + O", "type": "reverse of the hydrolysis of the C(=O)-N bond", "delta_h_kj_per_mol": 0}
{"reaction": "COc1cc([N+](=O)[O-])c(C(N)=O)s1 + O = COc1ccc(C(N)=O)s1 + O[N+](=O)[O-]", "type": "reverse of the nitration of the aromatic ring with nitric acid", "delta_h_kj_per_mol": 114}
{"reaction": "COc1ccc(CCl)s1 + Cl = COc1ccc(C)s1 + ClCl", "type": "reverse of the chlorination of a saturated carbon", "delta_h_kj_per_mol": 113}
{"reaction": "COc1sc(C)cc1Cl + Cl = COc1ccc(C)s1 + ClCl", "type": "reverse of the chlorination of the aromatic ring", "delta_h_kj_per_mol": 110}
{"reaction": "COc1sc(C)cc1[N+](=O)[O-] + O = COc1ccc(C)s1 + O[N+](=O)[O-]", "type": "reverse of the nitration of the aromatic ring with nitric acid", "delta_h_kj_per_mol": 113}
{"reaction": "Cc1ccc(OCCl)s1 + Cl = COc1ccc(C)s1 + ClCl", "type": "reverse of the chlorination of a saturated carbon", "delta_h_kj_per_mol": 124}
{"reaction": "COc1cc(Cl)c(F)s1 + Cl = COc1ccc(F)s1 + ClCl", "type": "reverse of the chlorination of the aromatic ring", "delta_h_kj_per_mol": 109}
{"reaction": "Fc1ccc(OCCl)s1 + Cl = COc1ccc(F)s1 + ClCl", "type": "reverse of the chlorination of a saturated carbon", "delta_h_kj_per_mol": 122}
{"reaction": "COc1cc([N+](=O)[O-])c(F)s1 + O = COc1ccc(F)s1 + O[N+](=O)[O-]", "type": "reverse of the nitration of the aromatic ring with nitric acid", "delta_h_kj_per_mol": 106}
{"reaction": "COc1sc(F)cc1Cl + Cl = COc1ccc(F)s1 + ClCl", "type": "reverse of the chlorination of the aromatic ring", "delta_h_kj_per_mol": 105}
{"reaction": "COc1sc(O)cc1[N+](=O)[O-] + O = COc1ccc(O)s1 + O[N+](=O)[O-]", "type": "reverse of the nitration of the aromatic ring with nitric acid", "delta_h_kj_per_mol": 112}
{"reaction": "COc1cc([N+](=O)[O-])c(O)s1 + O = COc1ccc(O)s1 + O[N+](=O)[O-]", "type": "reverse of the nitration of the aromatic ring with nitric acid", "delta_h_kj_per_mol": 156}
{"reaction": "COc1sc(O)cc1Cl + Cl = COc1ccc(O)s1 + ClCl", "type": "reverse of the chlorination of the aromatic ring", "delta_h_kj_per_mol": 107}
{"reaction": "COc1cc(Cl)c(O)s1 + Cl = COc1ccc(O)s1 + ClCl", "type": "reverse of the chlorination of the aromatic ring", "delta_h_kj_per_mol": 123}
{"reaction": "COc1cc([N+](=O)[O-])c(OC)s1 + O = COc1ccc(OC)s1 + O[N+](=O)[O-]", "type": "reverse of the nitration of the aromatic ring with nitric acid", "delta_h_kj_per_mol": 114}
{"reaction": "COc1cc(Cl)c(OC)s1 + Cl = COc1ccc(OC)s1 + ClCl", "type": "reverse of the chlorination of the aromatic ring", "delta_h_kj_per_mol": 108}
{"reaction": "COc1ccc(OCCl)s1 + Cl = COc1ccc(OC)s1 + ClCl", "type": "reverse of the chlorination of a saturated carbon", "delta_h_kj_per_mol": 124}